Distorted molecules, computed forces (eV/Å, ±0.009) and positions (Å). Atoms in the order of the SMILES, hydrogens last

C=CC[C@H]1N[C@@H]1C1CCC1

Energy above the relaxed shape: 0.382 eV

atom	Fx (eV/Å)	Fy (eV/Å)	Fz (eV/Å)	x (Å)	y (Å)	z (Å)
C1	-1.670	-0.467	-0.637	2.968	2.125	0.542
C2	1.656	0.162	0.617	3.296	1.066	-0.213
C3	-0.736	0.844	-0.599	2.455	-0.117	-0.585
C4	0.310	-0.564	2.976	1.051	-0.021	-0.064
N5	-0.477	-0.583	-0.047	0.108	0.951	-0.577
C6	0.484	0.307	-0.427	-0.122	-0.522	-0.781
C7	-1.090	-0.433	0.415	-1.295	-1.112	-0.115
C8	-0.599	-1.450	-0.145	-2.704	-0.685	-0.602
C9	0.769	-2.758	-0.512	-3.209	-0.687	0.861
C10	0.628	0.307	1.811	-1.729	-0.611	1.260
H11	0.281	-0.071	0.021	3.627	2.949	0.750
H12	0.780	-0.020	0.118	1.903	2.250	0.816
H13	-0.600	0.024	0.044	4.355	0.992	-0.525
H14	-0.037	-0.106	-0.113	2.413	-0.135	-1.680
H15	0.256	-0.174	0.303	2.905	-1.058	-0.303
H16	0.168	0.041	-1.869	0.989	-0.082	1.091
H17	0.126	0.417	-0.690	0.503	1.320	-1.417
H18	0.063	0.273	-0.099	0.066	-0.935	-1.768
H19	0.088	0.409	-0.165	-1.234	-2.215	-0.092
H20	0.065	0.381	0.205	-3.192	-1.367	-1.316
H21	0.224	1.068	-0.610	-2.721	0.308	-0.961
H22	0.438	0.849	-0.272	-3.643	-1.689	1.133
H23	-0.814	1.340	0.449	-3.896	0.036	1.167
H24	-0.263	0.294	-0.659	-1.393	-1.175	2.162
H25	-0.046	-0.090	-0.110	-1.418	0.429	1.399

CC(O)(O)CO

Energy above the relaxed shape: 1.329 eV

atom	Fx (eV/Å)	Fy (eV/Å)	Fz (eV/Å)	x (Å)	y (Å)	z (Å)
C1	4.730	0.798	-3.835	-1.127	1.165	0.220
C2	-1.954	-3.280	-1.225	0.031	0.178	0.304
O3	0.243	1.102	0.691	1.314	0.676	0.342
O4	-0.948	0.998	1.667	-0.225	-0.626	1.416
C5	5.265	2.299	-0.379	0.014	-0.788	-0.911
O6	-9.106	-4.192	-1.367	1.047	-1.791	-0.714
H7	-0.533	1.955	2.958	-1.035	1.778	1.013
H8	-2.482	-1.253	-0.067	-2.026	0.751	-0.007
H9	-0.731	-0.688	0.958	-0.806	1.820	-0.663
H10	0.278	-0.106	-0.410	1.389	1.081	1.220
H11	0.678	-0.424	-0.682	0.177	-1.483	1.415
H12	-2.292	-1.230	-0.147	-0.866	-1.240	-1.158
H13	-0.823	-0.191	0.336	0.405	-0.196	-1.776
H14	7.674	4.212	1.500	1.796	-1.430	-0.562

C#CCBC[SiH3]

Energy above the relaxed shape: 1.511 eV

atom	Fx (eV/Å)	Fy (eV/Å)	Fz (eV/Å)	x (Å)	y (Å)	z (Å)
C1	0.416	10.442	-7.816	1.614	2.024	-0.640
C2	0.030	-13.580	10.030	1.572	1.157	0.031
C3	-3.168	-0.217	-2.667	1.575	-0.089	0.893
B4	-0.254	0.594	-1.358	0.016	-0.620	1.191
C5	6.105	1.549	-2.273	-1.292	-0.017	0.491
Si6	-0.434	0.915	0.617	-1.414	-0.844	-1.201
H7	0.059	1.603	-1.217	1.715	2.879	-1.179
H8	1.274	0.507	1.825	1.939	0.057	1.849
H9	-0.167	0.849	0.326	2.094	-0.956	0.414
H10	0.343	-0.041	0.321	-0.169	-1.615	1.816
H11	-0.455	-0.944	0.589	-1.078	1.047	0.157
H12	-3.869	-0.486	2.144	-2.149	-0.115	0.973
H13	-0.272	-1.400	0.006	-1.796	-2.185	-0.981
H14	-0.244	0.164	-0.286	-2.493	-0.176	-1.915
H15	0.638	0.045	-0.240	-0.211	-0.770	-1.989

ClC/N=C/C=C\Cc1ccccc1

Energy above the relaxed shape: 2.218 eV

atom	Fx (eV/Å)	Fy (eV/Å)	Fz (eV/Å)	x (Å)	y (Å)	z (Å)
Cl1	-1.470	0.511	-0.317	-4.355	-2.309	1.678
C2	1.385	-0.536	1.579	-2.829	-3.072	1.880
N3	1.754	1.749	-0.691	-2.091	-3.076	0.667
C4	-2.355	-4.331	-3.543	-1.102	-2.201	0.618
C5	-0.710	-1.052	-0.302	-0.293	-2.155	-0.585
C6	1.756	1.978	-3.075	0.788	-1.409	-0.732
C7	-0.551	-2.544	2.981	1.320	-0.349	0.171
C8	2.284	1.628	-2.054	1.164	1.035	-0.163
C9	1.943	-6.021	3.238	2.254	1.887	-0.539
C10	4.722	3.227	-0.459	2.077	3.100	-0.976
C11	-2.059	6.616	-2.514	0.867	3.590	-1.122
C12	-5.971	1.422	0.413	-0.178	2.812	-0.935
C13	-5.013	-1.836	-0.474	-0.028	1.569	-0.408
H14	-0.182	-0.573	-0.406	-2.328	-2.490	2.692
H15	-0.044	0.546	-0.060	-2.982	-4.117	2.198
H16	0.828	2.491	3.514	-0.825	-1.650	1.394
H17	0.059	0.314	0.408	-0.589	-2.841	-1.387
H18	-1.137	-0.652	1.746	1.341	-1.350	-1.758
H19	0.870	-0.050	0.061	2.344	-0.586	0.368
H20	0.400	0.188	-0.338	0.816	-0.515	1.152
H21	-1.189	0.845	-0.869	3.268	1.456	-0.240
H22	-0.653	-0.494	-0.144	2.964	3.753	-1.095
H23	0.542	-2.834	0.813	0.694	4.730	-1.472
H24	2.893	-1.278	0.102	-1.298	3.268	-1.048
H25	1.900	0.685	0.392	-1.020	0.972	-0.368